Vibrations, computed (isolated molecules, harmonic):

O=Cc1cccc(C(=O)O)c1OC[C@@]12CCCN[C@@H]1CCC2, C17H21NO4

Vibrational wavenumbers, cm⁻¹: 26, 39, 49, 56, 74, 97, 108, 124, 149, 169, 188, 200, 216, 242, 254, 303, 329, 341, 350, 354, 370, 412, 427, 450, 480, 491, 552, 566, 584, 605, 606, 637, 651, 718, 737, 749, 757, 770, 790, 820, 835, 865, 867, 883, 890, 897, 903, 917, 940, 958, 966, 1003, 1008, 1026, 1029, 1040, 1057, 1063, 1074, 1099, 1118, 1145, 1158, 1161, 1186, 1188, 1228, 1231, 1235, 1241, 1259, 1266, 1266, 1278, 1293, 1307, 1314, 1318, 1324, 1342, 1368, 1374, 1380, 1384, 1390, 1402, 1407, 1425, 1484, 1486, 1489, 1497, 1501, 1503, 1505, 1507, 1515, 1526, 1633, 1636, 1743, 1802, 3011, 3014, 3020, 3024, 3026, 3035, 3055, 3057, 3068, 3072, 3081, 3084, 3088, 3090, 3102, 3117, 3195, 3208, 3220, 3496, 3775
Zero-point energy: 227.0 kcal/mol
Entropy at 298.15 K (vibrations below 60 cm^-1 counted as 60): 600.7 J/(mol K)
Rotational constants (GHz): 0.437, 0.205, 0.151

CCc1cc(CN)ccn1, C8H12N2

Vibrational wavenumbers, cm⁻¹: 34, 49, 126, 161, 203, 242, 262, 298, 372, 434, 459, 533, 566, 634, 755, 772, 797, 829, 860, 904, 925, 986, 994, 1007, 1022, 1073, 1079, 1095, 1137, 1179, 1183, 1247, 1282, 1290, 1313, 1340, 1362, 1407, 1428, 1451, 1490, 1504, 1508, 1514, 1519, 1612, 1650, 1662, 2996, 3040, 3052, 3057, 3096, 3118, 3129, 3166, 3188, 3202, 3507, 3597
Zero-point energy: 119.7 kcal/mol
Entropy at 298.15 K (vibrations below 60 cm^-1 counted as 60): 411.9 J/(mol K)
Rotational constants (GHz): 2.248, 0.881, 0.676

O=[N+]([O-])OCC1CC1, C4H7NO3

Vibrational wavenumbers, cm⁻¹: 58, 82, 116, 232, 293, 402, 442, 628, 685, 777, 780, 821, 851, 878, 926, 950, 1016, 1029, 1060, 1083, 1145, 1204, 1214, 1227, 1312, 1319, 1381, 1439, 1478, 1485, 1522, 1698, 3082, 3141, 3149, 3154, 3197, 3237, 3250
Zero-point energy: 74.0 kcal/mol
Entropy at 298.15 K (vibrations below 60 cm^-1 counted as 60): 366.4 J/(mol K)
Rotational constants (GHz): 5.417, 1.136, 1.092

O=C(Nc1nncs1)N[C@@H]1CS[C@@H]2CCCCC[C@H]12, C12H18N4OS2

Vibrational wavenumbers, cm⁻¹: 14, 25, 48, 60, 85, 100, 124, 135, 201, 213, 225, 236, 262, 278, 282, 310, 356, 378, 413, 461, 473, 498, 514, 570, 578, 603, 619, 620, 656, 692, 707, 753, 762, 768, 775, 786, 802, 852, 855, 888, 900, 903, 941, 955, 986, 1004, 1011, 1034, 1062, 1082, 1091, 1107, 1132, 1156, 1163, 1168, 1193, 1216, 1221, 1245, 1252, 1261, 1263, 1283, 1293, 1302, 1318, 1344, 1354, 1365, 1377, 1392, 1393, 1401, 1412, 1425, 1478, 1486, 1490, 1494, 1496, 1501, 1509, 1514, 1551, 1600, 1775, 3018, 3024, 3026, 3029, 3035, 3044, 3048, 3052, 3060, 3064, 3073, 3075, 3078, 3089, 3123, 3250, 3488, 3645
Zero-point energy: 191.7 kcal/mol
Entropy at 298.15 K (vibrations below 60 cm^-1 counted as 60): 566.2 J/(mol K)
Rotational constants (GHz): 0.639, 0.148, 0.143

O=C(Nc1nncs1)N[C@@H]1CS[C@H]2CCCCC[C@@H]21, C12H18N4OS2

Vibrational wavenumbers, cm⁻¹: 18, 30, 42, 62, 76, 93, 108, 120, 190, 203, 244, 260, 285, 292, 305, 341, 357, 361, 383, 404, 443, 469, 500, 512, 562, 572, 626, 628, 660, 703, 733, 748, 764, 767, 782, 806, 813, 823, 851, 898, 908, 911, 929, 958, 971, 1004, 1026, 1041, 1052, 1068, 1072, 1096, 1113, 1139, 1154, 1184, 1200, 1211, 1219, 1246, 1255, 1258, 1264, 1286, 1300, 1309, 1330, 1340, 1344, 1363, 1376, 1387, 1391, 1394, 1399, 1410, 1448, 1469, 1485, 1487, 1489, 1494, 1501, 1508, 1557, 1583, 1752, 3014, 3018, 3022, 3023, 3027, 3040, 3044, 3068, 3070, 3071, 3076, 3078, 3089, 3104, 3135, 3239, 3601, 3627
Zero-point energy: 191.4 kcal/mol
Entropy at 298.15 K (vibrations below 60 cm^-1 counted as 60): 570.2 J/(mol K)
Rotational constants (GHz): 0.672, 0.144, 0.131